Conformers (calculated, gas phase, atoms numbered as in the SMILES, hydrogens last, ±0.004 eV)

**C=C[C@H]1[C@@](N)(C#Cc2ccccn2)CN[C@]1(F)CN**

conformer: shape | relative energy (eV)
1: C1-C2-C3-C4 116°; C3-C4-N5-H24 176°; N15-C16-C18-N19 59°; C16-C18-N19-H35 -171° | 0.000
2: C1-C2-C3-C4 112°; C3-C4-N5-H24 178°; N15-C16-C18-N19 -56°; C16-C18-N19-H35 162° | 0.019
3: C1-C2-C3-C4 106°; C3-C4-N5-H24 176°; N15-C16-C18-N19 174°; C16-C18-N19-H35 59° | 0.028
4: C1-C2-C3-C4 115°; C3-C4-N5-H24 176°; N15-C16-C18-N19 58°; C16-C18-N19-H35 55° | 0.036
5: C1-C2-C3-C4 123°; C3-C4-N5-H24 62°; N15-C16-C18-N19 60°; C16-C18-N19-H35 54° | 0.074

**C=C[C@@H]1[C@](F)(CN)NC[C@]1(N)C#Cc1ccccn1**

1: C1-C2-C3-C4 -120°; C3-C4-C6-N7 180°; C4-C6-N7-H26 170°; C9-C10-N11-H31 170° | 0.000
2: C1-C2-C3-C4 -123°; C3-C4-C6-N7 180°; C4-C6-N7-H26 168°; C9-C10-N11-H31 -74° | 0.000
3: C1-C2-C3-C4 -122°; C3-C4-C6-N7 180°; C4-C6-N7-H26 171°; C9-C10-N11-H31 -68° | 0.028
4: C1-C2-C3-C4 -116°; C3-C4-C6-N7 -82°; C4-C6-N7-H26 79°; C9-C10-N11-H31 -71°; hydrogen bond N8-H···N7 2.19 Å | 0.033
5: C1-C2-C3-C4 -124°; C3-C4-C6-N7 59°; C4-C6-N7-H26 -66°; C9-C10-N11-H31 -175° | 0.035

**C=C[C@H]1[C@H](C(C)=O)CN[C@H]1N**

1: C1-C2-C3-C4 124°; C3-C4-C5-C6 94°; N9-C10-N11-H24 -54° | 0.000
2: C1-C2-C3-C4 -1°; C3-C4-C5-C6 155°; N9-C10-N11-H24 173° | 0.058
3: C1-C2-C3-C4 120°; C3-C4-C5-C6 133°; N9-C10-N11-H24 174° | 0.111
4: C1-C2-C3-C4 7°; C3-C4-C5-C6 -47°; N9-C10-N11-H24 -172° | 0.112

**C=C[C@H]1[C@H](N)NC[C@@H]1C(C)=O**

1: C1-C2-C3-C4 125°; C3-C4-N5-H17 -42°; C7-C8-C9-C10 152° | 0.000
2: C1-C2-C3-C4 119°; C3-C4-N5-H17 -179°; C7-C8-C9-C10 163° | 0.002
3: C1-C2-C3-C4 -135°; C3-C4-N5-H17 -180°; C7-C8-C9-C10 97° | 0.020
4: C1-C2-C3-C4 -131°; C3-C4-N5-H17 -73°; C7-C8-C9-C10 -72° | 0.046

**C=C[C@H]1[C@@H](N)NC[C@H]1C(C)=O**

1: C1-C2-C3-C4 120°; C3-C4-N5-H17 -78°; C7-C8-C9-C10 -143°; hydrogen bond N5-H···O11 2.24 Å | 0.000
2: C1-C2-C3-C4 125°; C3-C4-N5-H17 59°; C7-C8-C9-C10 -146°; hydrogen bond N5-H···O11 2.20 Å | 0.004
3: C1-C2-C3-C4 113°; C3-C4-N5-H17 54°; C7-C8-C9-C10 -168° | 0.051

**C=C[C@H]1[C@H](OC(F)(F)F)[C@H](S(C)(=O)=O)CC[C@@H]1/N=C\C1CCCC1**

1: C1-C2-C3-C4 122°; C3-C4-O5-C6 100°; C4-O5-C6-F7 63°; C4-C10-S11-C12 168°; C16-C17-N18-C19 137° | 0.000
2: C1-C2-C3-C4 127°; C3-C4-O5-C6 100°; C4-O5-C6-F7 -58°; C4-C10-S11-C12 167°; C16-C17-N18-C19 136° | 0.000
3: C1-C2-C3-C4 -128°; C3-C4-O5-C6 99°; C4-O5-C6-F7 -58°; C4-C10-S11-C12 54°; C16-C17-N18-C19 136°; C2 on C3 axial; O5 on C4 axial; S11 on C10 equatorial; N18 on C17 axial | 0.003
4: C1-C2-C3-C4 -106°; C3-C4-O5-C6 140°; C4-O5-C6-F7 -65°; C4-C10-S11-C12 -167°; C16-C17-N18-C19 102°; C2 on C3 equatorial; O5 on C4 equatorial; S11 on C10 axial; N18 on C17 equatorial | 0.009
5: C1-C2-C3-C4 133°; C3-C4-O5-C6 136°; C4-O5-C6-F7 -69°; C4-C10-S11-C12 -50°; C16-C17-N18-C19 135° | 0.033